**Molecules in contact (calculated, isolated molecules, best geometry found, against the relaxed molecules far apart, ±0.1 kcal/mol)**

pair: energy gained on contact (kcal/mol)
Cl with CC(C)(C)C: 1.6
CS[SiH2]C[SiH3] with COC=O: 4.0
C[C@@H](N)[SiH3] with C1CO1: 4.8
C=C/C=C/C=C with Oc1ccccc1: 4.9
O=C(O)NBr with Clc1ccccc1: 5.8
[NH4+] with C1CCCC1: 9.5
CC(C)C(=O)O with CO: 11.1
C[O-] with OO: 37.6

19
Cl and CC(C)(C)C, energy gained on contact 1.6 kcal/mol
Cl -0.361 -2.137 3.611
H -0.278 -1.235 2.712
C 1.364 0.551 -1.039
C 0.037 0.197 -0.372
C -1.116 0.754 -1.202
C -0.005 0.807 1.026
C -0.093 -1.320 -0.271
H 1.415 0.134 -2.046
H 2.205 0.155 -0.467
H 1.485 1.632 -1.114
H -2.077 0.520 -0.740
H -1.112 0.328 -2.206
H -1.040 1.838 -1.295
H 0.819 0.434 1.640
H 0.085 1.894 0.984
H -0.950 0.577 1.524
H -0.062 -1.779 -1.261
H 0.721 -1.746 0.319
H -1.038 -1.603 0.198

23
CS[SiH2]C[SiH3] and COC=O, energy gained on contact 4.0 kcal/mol
C -1.691 -2.263 -0.052
S -2.043 -0.658 -0.837
Si -0.202 -0.381 -1.862
C 1.278 -0.611 -0.758
Si 2.807 0.267 -1.362
H -2.603 -2.577 0.448
H -0.895 -2.158 0.682
H -1.425 -3.008 -0.798
H -0.095 -1.323 -2.997
H -0.285 0.999 -2.386
H 1.041 -0.259 0.250
H 1.489 -1.681 -0.682
H 3.986 -0.090 -0.549
H 2.605 1.729 -1.286
H 3.087 -0.086 -2.770
C -0.662 2.380 1.363
O -1.603 1.683 2.190
C -1.237 0.454 2.536
O -0.197 -0.077 2.248
H 0.304 2.440 1.857
H -0.556 1.862 0.413
H -1.081 3.368 1.214
H -2.024 -0.009 3.137

20
C[C@@H](N)[SiH3] and C1CO1, energy gained on contact 4.8 kcal/mol
C 1.274 1.894 -0.436
C 1.029 0.459 0.030
N 0.261 -0.359 -0.918
Si 2.610 -0.482 0.418
H 1.864 1.907 -1.354
H 0.325 2.391 -0.640
H 1.809 2.476 0.316
H 0.445 0.496 0.956
H 0.735 -0.386 -1.812
H -0.648 0.067 -1.066
H 3.297 -0.794 -0.856
H 2.308 -1.741 1.125
H 3.519 0.333 1.252
C -2.274 -0.876 1.030
C -3.125 -1.018 -0.146
O -2.503 0.236 0.154
H -2.729 -0.778 2.006
H -1.269 -1.276 0.989
H -2.728 -1.522 -1.017
H -4.200 -1.026 -0.031